Calculated conformers of COB(O)[C@@]1(S(C)(=O)=O)CCNC[C@@H]1[P@@](C)CCO (gas phase, atoms numbered as in the SMILES, hydrogens last, ±0.1 kcal/mol):

conformer: shape | relative energy (kcal/mol)
- 1: C1-O2-B3-O4 -5°; O2-B3-O4-H23 169°; O2-B3-C5-S6 -124°; B3-C5-S6-C7 167°; C13-C14-P15-C16 35°; B3 on C5 axial; S6 on C5 equatorial; P15 on C14 axial; hydrogen bond O4-H···O9 2.10 Å | 0.00
- 2: C1-O2-B3-O4 0°; O2-B3-O4-H23 -165°; O2-B3-C5-S6 119°; B3-C5-S6-C7 -55°; C13-C14-P15-C16 39°; B3 on C5 axial; S6 on C5 equatorial; P15 on C14 axial; hydrogen bond O4-H···O9 2.00 Å | 2.39